Bond strengths (calculated, gas phase, 298.15 K, some bonds left out, ±0.5 kcal/mol)

**C#CC1CNCCO1**

bond	radicals formed	bond dissociation enthalpy (kcal/mol)
C-C	[C]#C + [CH]1CNCCO1	120.3
C-H	[C]#CC1CNCCO1 + hydrogen atom, [H]	131.6
C-H	C#C[C]1CNCCO1 + hydrogen atom, [H]	86.0
C-H	C#CC1[CH]NCCO1 + hydrogen atom, [H]	93.0
N-H	C#CC1C[N]CCO1 + hydrogen atom, [H]	94.6
C-H	C#CC1CN[CH]CO1 + hydrogen atom, [H]	93.2
C-H	C#CC1CNC[CH]O1 + hydrogen atom, [H]	96.6

**CC(F)OC(F)(F)F**

bond	radicals formed	bond dissociation enthalpy (kcal/mol)
C-C	methyl radical, [CH3] + F[CH]OC(F)(F)F	97.5
C-F	C[CH]OC(F)(F)F + fluorine atom, [F]	117.5
C-O	C[CH]F + [O]C(F)(F)F	104.3
C-O	CC([O])F + F[C](F)F	100.9
C-F	CC(F)O[C](F)F + fluorine atom, [F]	127.7
C-H	[CH2]C(F)OC(F)(F)F + hydrogen atom, [H]	105.1
C-H	C[C](F)OC(F)(F)F + hydrogen atom, [H]	101.3

**CB(C)CNC(C)=O**

bond	radicals formed	bond dissociation enthalpy (kcal/mol)
C-B	methyl radical, [CH3] + C[B]CNC(C)=O	103.7
C-B	C[B]C + [CH2]NC(C)=O	95.1
C-N	[CH2]B(C)C + CC([NH])=O	88.4
C-N	CB(C)C[NH] + acetyl radical, C[C]=O	95.5
C-C	CB(C)CN[C]=O + methyl radical, [CH3]	87.9
C-H	[CH2]B(C)CNC(C)=O + hydrogen atom, [H]	96.7
C-H	CB(C)[CH]NC(C)=O + hydrogen atom, [H]	79.4
C-H	[CH2]C(=O)NCB(C)C + hydrogen atom, [H]	98.4

**C1CC(C2CO2)N1**

bond	radicals formed	bond dissociation enthalpy (kcal/mol)
C-C	[CH]1CCN1 + [CH]1CO1	93.6
C-H	[CH]1CC(C2CO2)N1 + hydrogen atom, [H]	94.1
C-H	[CH]1CNC1C1CO1 + hydrogen atom, [H]	102.0
C-H	C1C[C](C2CO2)N1 + hydrogen atom, [H]	91.8
C-H	C1CC([C]2CO2)N1 + hydrogen atom, [H]	102.4
C-H	[CH]1OC1C1CCN1 + hydrogen atom, [H]	103.5
N-H	C1CC(C2CO2)[N]1 + hydrogen atom, [H]	94.7

**CC(=O)NC=CN(C)C**

bond	radicals formed	bond dissociation enthalpy (kcal/mol)
C-C	methyl radical, [CH3] + CN(C)C=CN[C]=O	89.1
C-N	acetyl radical, C[C]=O + CN(C)C=C[NH]	75.5
C-N	CC([NH])=O + [CH]=CN(C)C	108.6
C-N	[CH]=CNC(C)=O + C[N]C	94.4
C-N	C[N]C=CNC(C)=O + methyl radical, [CH3]	58.4
C-H	[CH2]C(=O)NC=CN(C)C + hydrogen atom, [H]	97.9
N-H	CC(=O)[N]C=CN(C)C + hydrogen atom, [H]	83.2
C-H	CC(=O)N[C]=CN(C)C + hydrogen atom, [H]	107.5
C-H	CC(=O)NC=[C]N(C)C + hydrogen atom, [H]	105.2
C-H	[CH2]N(C)C=CNC(C)=O + hydrogen atom, [H]	92.8

**NCC(N)CC(N)=O**

bond	radicals formed	bond dissociation enthalpy (kcal/mol)
C-N	amino radical, [NH2] + [CH2]C(N)CC(N)=O	88.2
C-C	[CH2]N + N[CH]CC(N)=O	77.7
C-N	NC[CH]CC(N)=O + amino radical, [NH2]	87.5
C-C	N[CH]CN + [CH2]C(N)=O	81.7
C-C	[CH2]C(N)CN + N[C]=O	90.4
C-N	NCC(N)C[C]=O + amino radical, [NH2]	101.2
N-H	[NH]CC(N)CC(N)=O + hydrogen atom, [H]	100.5
C-H	N[CH]C(N)CC(N)=O + hydrogen atom, [H]	92.9
C-H	NC[C](N)CC(N)=O + hydrogen atom, [H]	90.6
N-H	[NH]C(CN)CC(N)=O + hydrogen atom, [H]	100.9
C-H	NCC(N)[CH]C(N)=O + hydrogen atom, [H]	96.1
N-H	[NH]C(=O)CC(N)CN + hydrogen atom, [H]	114.2